# Isomers, calculated (gas phase, 298.15 K)

## C10H11BrO (±0.2 kcal/mol)

{"isomer": "OCC/C=C/c1cccc(Br)c1", "delta_h_relative_to_the_lowest_isomer_listed_kcal_per_mol": 0.0}
{"isomer": "OCC/C=C\\c1cccc(Br)c1", "delta_h_relative_to_the_lowest_isomer_listed_kcal_per_mol": 1.7}

## C3H9BBrNO2 (±0.4 kcal/mol)

{"isomer": "NC[C@H](Br)CB(O)O", "delta_h_relative_to_the_lowest_isomer_listed_kcal_per_mol": 0.0}
{"isomer": "NCC[C@H](Br)B(O)O", "delta_h_relative_to_the_lowest_isomer_listed_kcal_per_mol": 4.8}
{"isomer": "NC[C@H](CBr)B(O)O", "delta_h_relative_to_the_lowest_isomer_listed_kcal_per_mol": 1.1}

## C14H15BrN2O (±0.8 kcal/mol)

{"isomer": "CN(N)c1ccc(OCc2ccccc2)c(Br)c1", "delta_h_relative_to_the_lowest_isomer_listed_kcal_per_mol": 1.2}
{"isomer": "NC#C[C@H]1CCCc2c1ccc([C@H](Br)C=O)c2N", "delta_h_relative_to_the_lowest_isomer_listed_kcal_per_mol": 0.0}

## C7H10O2 (±0.19 kcal/mol)

{"isomer": "C=C/C=C(\\C)C(=O)OC", "delta_h_relative_to_the_lowest_isomer_listed_kcal_per_mol": 0.0}
{"isomer": "C=C/C=C(/C)C(=O)OC", "delta_h_relative_to_the_lowest_isomer_listed_kcal_per_mol": 1.4}

## C6H11NO2 (±0.19 kcal/mol)

{"isomer": "NC(=O)[C@H]1C[C@H]1CCO", "delta_h_relative_to_the_lowest_isomer_listed_kcal_per_mol": 1.5}
{"isomer": "NC(=O)[C@H]1C[C@@H]1CCO", "delta_h_relative_to_the_lowest_isomer_listed_kcal_per_mol": 0.0}

## C5H4BrF3O2 (±0.2 kcal/mol)

{"isomer": "O=C1O[C@H](C(F)(F)F)C[C@@H]1Br", "delta_h_relative_to_the_lowest_isomer_listed_kcal_per_mol": 1.6}
{"isomer": "O=C1O[C@H](C(F)(F)F)C[C@H]1Br", "delta_h_relative_to_the_lowest_isomer_listed_kcal_per_mol": 0.0}

## C6H8O2 (±0.4 kcal/mol)

{"isomer": "O=CCC(=O)C1CC1", "delta_h_relative_to_the_lowest_isomer_listed_kcal_per_mol": 6.4}
{"isomer": "O=C/C(=C\\O)C1CC1", "delta_h_relative_to_the_lowest_isomer_listed_kcal_per_mol": 10.0}
{"isomer": "CC#CC1COOC1", "delta_h_relative_to_the_lowest_isomer_listed_kcal_per_mol": 83.3}
{"isomer": "COCc1ccco1", "delta_h_relative_to_the_lowest_isomer_listed_kcal_per_mol": 9.1}
{"isomer": "CC(=O)CC=C=CO", "delta_h_relative_to_the_lowest_isomer_listed_kcal_per_mol": 22.2}
{"isomer": "O=CC1=C[C@H]1CCO", "delta_h_relative_to_the_lowest_isomer_listed_kcal_per_mol": 46.5}
{"isomer": "CC#CCCOC=O", "delta_h_relative_to_the_lowest_isomer_listed_kcal_per_mol": 14.6}
{"isomer": "O=C(O)C[C@H]1C=CC1", "delta_h_relative_to_the_lowest_isomer_listed_kcal_per_mol": 0.0}
{"isomer": "C1=C[C@H]([C@H]2CO2)CO1", "delta_h_relative_to_the_lowest_isomer_listed_kcal_per_mol": 29.3}
{"isomer": "C=C[C@H](O)/C=C/C=O", "delta_h_relative_to_the_lowest_isomer_listed_kcal_per_mol": 14.8}
{"isomer": "COC/C=C/C=C=O", "delta_h_relative_to_the_lowest_isomer_listed_kcal_per_mol": 24.9}
{"isomer": "OCC#CC[C@H]1CO1", "delta_h_relative_to_the_lowest_isomer_listed_kcal_per_mol": 53.2}

## C10H17NO2S2 (±0.2 kcal/mol)

{"isomer": "NS(=O)(=O)[C@H]1CC[C@H]2C[C@@H]3SC[C@H]3[C@H]2C1", "delta_h_relative_to_the_lowest_isomer_listed_kcal_per_mol": 21.7}
{"isomer": "NS(=O)(=O)[C@H]1CC[C@H]2C[C@H]3SC[C@@H]3[C@@H]2C1", "delta_h_relative_to_the_lowest_isomer_listed_kcal_per_mol": 29.5}
{"isomer": "NS(=O)(=O)[C@H]1CC[C@H]2C[C@H]3SC[C@@H]3[C@H]2C1", "delta_h_relative_to_the_lowest_isomer_listed_kcal_per_mol": 21.3}
{"isomer": "NS(=O)(=O)[C@H]1CC[C@@H]2C[C@H]3SC[C@H]3[C@H]2C1", "delta_h_relative_to_the_lowest_isomer_listed_kcal_per_mol": 0.0}